## Computed reaction enthalpies from bond strengths (gas phase, 298.15 K, bond dissociation enthalpies in kJ/mol, ±2 kJ/mol)

O=[N+]([O-])N1CCC(c2ccccc2)C1 + ammonia, N → aniline, Nc1ccccc1 + O=[N+]([O-])N1CCCC1
Broken: C-C in O=[N+]([O-])N1CCC(c2ccccc2)C1 422.5, N-H in ammonia, N 448.6
Formed: C-N in aniline, Nc1ccccc1 434.9, C-H in O=[N+]([O-])N1CCCC1 412.0
ΔH = 871.1 - 846.9 = 24.2 kJ/mol

CC(C)(C)c1cnccn1 + chlorine, ClCl → Clc1cnccn1 + CC(C)(C)Cl
Broken: C-C in CC(C)(C)c1cnccn1 403.2, Cl-Cl in chlorine, ClCl 242.0
Formed: C-Cl in Clc1cnccn1 385.8, C-Cl in CC(C)(C)Cl 357.3
ΔH = 645.2 - 743.1 = -97.9 kJ/mol